Bond dissociation enthalpies, computed (isolated molecules, 298.15 K, machine-learned potential, ±0.5 kcal/mol):

**FC(F)(F)c1ccc(C2C=CC=C2)cc1**

| bond | radicals formed | bond dissociation enthalpy (kcal/mol) |
| --- | --- | --- |
| C-H | FC(F)(F)c1ccc([C]2C=CC=C2)cc1 + [H] | 73.7 |
| C-C | FC(F)(F)c1cc[c]cc1 + [CH]1C=CC=C1 | 84.8 |
| C-C | F[C](F)F + [c]1ccc(C2C=CC=C2)cc1 | 111.1 |
| C-H | FC(F)(F)c1c[c]c(C2C=CC=C2)cc1 + [H] | 113.3 |
| C-H | FC(F)(F)c1[c]cc(C2C=CC=C2)cc1 + [H] | 113.9 |
| C-H | FC(F)(F)c1ccc(C2C=[C]C=C2)cc1 + [H] | 115.6 |
| C-H | FC(F)(F)c1ccc(C2[C]=CC=C2)cc1 + [H] | 116.7 |
| C-F | [F] + F[C](F)c1ccc(C2C=CC=C2)cc1 | 119.5 |

**FCC1C=CC=C1**

| bond | radicals formed | bond dissociation enthalpy (kcal/mol) |
| --- | --- | --- |
| C-C | [CH2]F + [CH]1C=CC=C1 | 73.3 |
| C-H | FC[C]1C=CC=C1 + [H] | 81.3 |
| C-H | F[CH]C1C=CC=C1 + [H] | 100.0 |
| C-F | [F] + [CH2]C1C=CC=C1 | 113.4 |
| C-H | FCC1C=[C]C=C1 + [H] | 115.6 |
| C-H | FCC1[C]=CC=C1 + [H] | 116.3 |

**Fc1ccc(C2C=CC=C2)cc1**

| bond | radicals formed | bond dissociation enthalpy (kcal/mol) |
| --- | --- | --- |
| C-H | Fc1ccc([C]2C=CC=C2)cc1 + [H] | 73.0 |
| C-C | Fc1cc[c]cc1 + [CH]1C=CC=C1 | 84.9 |
| C-H | Fc1c[c]c(C2C=CC=C2)cc1 + [H] | 113.0 |
| C-H | Fc1[c]cc(C2C=CC=C2)cc1 + [H] | 114.9 |
| C-H | Fc1ccc(C2C=[C]C=C2)cc1 + [H] | 115.5 |
| C-H | Fc1ccc(C2[C]=CC=C2)cc1 + [H] | 116.6 |
| C-F | [F] + [c]1ccc(C2C=CC=C2)cc1 | 126.6 |

**N#CCC1C=CC=C1**

| bond | radicals formed | bond dissociation enthalpy (kcal/mol) |
| --- | --- | --- |
| C-C | [CH2]C#N + [CH]1C=CC=C1 | 64.5 |
| C-H | N#CC[C]1C=CC=C1 + [H] | 80.4 |
| C-H | N#C[CH]C1C=CC=C1 + [H] | 93.1 |
| C-H | N#CCC1C=[C]C=C1 + [H] | 115.8 |
| C-H | N#CCC1[C]=CC=C1 + [H] | 116.5 |
| C-C | [C]#N + [CH2]C1C=CC=C1 | 121.3 |

**N#Cc1ccc(C2C=CC=C2)cc1**

| bond | radicals formed | bond dissociation enthalpy (kcal/mol) |
| --- | --- | --- |
| C-H | N#Cc1ccc([C]2C=CC=C2)cc1 + [H] | 73.5 |
| C-C | N#Cc1cc[c]cc1 + [CH]1C=CC=C1 | 85.0 |
| C-H | N#Cc1c[c]c(C2C=CC=C2)cc1 + [H] | 113.3 |
| C-H | N#Cc1[c]cc(C2C=CC=C2)cc1 + [H] | 114.3 |
| C-H | N#Cc1ccc(C2C=[C]C=C2)cc1 + [H] | 115.7 |
| C-H | N#Cc1ccc(C2[C]=CC=C2)cc1 + [H] | 116.8 |
| C-C | [C]#N + [c]1ccc(C2C=CC=C2)cc1 | 134.4 |

**NC(=O)C1C=CC=C1**

| bond | radicals formed | bond dissociation enthalpy (kcal/mol) |
| --- | --- | --- |
| C-C | N[C]=O + [CH]1C=CC=C1 | 68.6 |
| C-H | NC(=O)[C]1C=CC=C1 + [H] | 79.1 |
| C-N | [NH2] + O=[C]C1C=CC=C1 | 99.9 |
| N-H | [NH]C(=O)C1C=CC=C1 + [H] | 112.9 |
| C-H | NC(=O)C1C=[C]C=C1 + [H] | 115.4 |
| C-H | NC(=O)C1[C]=CC=C1 + [H] | 116.3 |

**O=C(O)CC1C=CC=C1**

| bond | radicals formed | bond dissociation enthalpy (kcal/mol) |
| --- | --- | --- |
| C-C | [CH2]C(=O)O + [CH]1C=CC=C1 | 67.7 |
| C-H | O=C(O)C[C]1C=CC=C1 + [H] | 81.1 |
| C-C | O=[C]O + [CH2]C1C=CC=C1 | 93.6 |
| C-H | O=C(O)[CH]C1C=CC=C1 + [H] | 94.1 |
| C-O | O=[C]CC1C=CC=C1 + [OH] | 109.3 |
| O-H | [O]C(=O)CC1C=CC=C1 + [H] | 109.9 |
| C-H | O=C(O)CC1C=[C]C=C1 + [H] | 115.5 |
| C-H | O=C(O)CC1[C]=CC=C1 + [H] | 116.1 |

**OB(O)C1C=CC=C1**

| bond | radicals formed | bond dissociation enthalpy (kcal/mol) |
| --- | --- | --- |
| C-H | OB(O)[C]1C=CC=C1 + [H] | 80.5 |
| C-B | O[B]O + [CH]1C=CC=C1 | 87.8 |
| O-H | [O]B(O)C1C=CC=C1 + [H] | 113.4 |
| C-H | OB(O)C1C=[C]C=C1 + [H] | 115.5 |
| C-H | OB(O)C1[C]=CC=C1 + [H] | 115.9 |
| B-O | [OH] + O[B]C1C=CC=C1 | 150.2 |